Computed reaction enthalpies from bond strengths (isolated molecules, 298.15 K, bond dissociation enthalpies in kcal/mol, ±0.5 kcal/mol)

COC(=O)C(O)C=CC=O + ClCl → COC(=O)C(O)(Cl)C=CC=O + Cl: ΔH -28.5 kcal/mol
  broken: C-H in COC(=O)C(O)C=CC=O 69.6, Cl-Cl in ClCl 57.8
  formed: C-Cl in COC(=O)C(O)(Cl)C=CC=O 52.9, H-Cl in Cl 103.0

CCc1cc(C(C)=O)n[nH]1 + N → CC(N)=O + CCc1ccn[nH]1: ΔH -3.6 kcal/mol
  broken: C-C in CCc1cc(C(C)=O)n[nH]1 104.2, N-H in N 107.2
  formed: C-N in CC(N)=O 98.0, C-H in CCc1ccn[nH]1 117.0